# Computed acidities (isolated molecules, 298.15 K, ±0.02 eV)

## CC#CC#CCC(=O)O

| ion formed | atom | deprotonation enthalpy (eV) |
| --- | --- | --- |
| CC#CC#CCC(=O)[O-] | O | 14.650 |
| CC#CC#C[CH-]C(=O)O | C | 14.914 |

## CS(=O)C1C=COC1

| ion formed | atom | deprotonation enthalpy (eV) |
| --- | --- | --- |
| CS(=O)[C-]1C=COC1 | C | 16.028 |
| [CH2-]S(=O)C1C=COC1 | C | 16.082 |

## CS(=O)(=O)c1nnccc1NC1CCCCSC1

| ion formed | atom | deprotonation enthalpy (eV) |
| --- | --- | --- |
| CS(=O)(=O)c1nnccc1[N-]C1CCCCSC1 | N | 14.704 |
| [CH2-]S(=O)(=O)c1nnccc1NC1CCCCSC1 | C | 15.503 |

## CC(=O)c1cc(C(F)(F)F)[nH]n1

| ion formed | atom | deprotonation enthalpy (eV) |
| --- | --- | --- |
| CC(=O)c1cc(C(F)(F)F)[n-]n1 | N | 14.218 |
| [CH2-]C(=O)c1cc(C(F)(F)F)[nH]n1 | C | 15.620 |

## Clc1ccc2nc(Cl)[nH]c2c1

| ion formed | atom | deprotonation enthalpy (eV) |
| --- | --- | --- |
| Clc1ccc2nc(Cl)[n-]c2c1 | N | 14.151 |

## CC(C)C(N)C(=O)OCCO

| ion formed | atom | deprotonation enthalpy (eV) |
| --- | --- | --- |
| CC(C)[C-](N)C(=O)OCCO | C | 15.575 |
| CC(C)C(N)C(=O)OCC[O-] | O | 15.836 |
| CC(C)C([NH-])C(=O)OCCO | N | 15.926 |